Effects of one substituent (calculated, isolated molecules, 298.15 K, machine-learned potential, ±1.9 kJ/mol)

Bond dissociation enthalpy

| substituent | molecule | product | bond dissociation enthalpy (kJ/mol) |
| --- | --- | --- | --- |
| vinyl | vinylcyclopentane (C=CC1CCCC1) | C=C[C]1CCCC1 + [H] | 339.8 |
| dimethylamino | dimethylaminocyclopentane (CN(C)C1CCCC1) | CN(C)[C]1CCCC1 + [H] | 376.1 |
| methoxy | methoxycyclopentane (COC1CCCC1) | CO[C]1CCCC1 + [H] | 390.4 |
| ethyl | ethylcyclopentane (CCC1CCCC1) | CC[C]1CCCC1 + [H] | 397.5 |
| fluoro | fluorocyclopentane (FC1CCCC1) | F[C]1CCCC1 + [H] | 411.7 |

Deprotonation enthalpy

| substituent | molecule | product | deprotonation enthalpy (kJ/mol) |
| --- | --- | --- | --- |
| formyl | O=CCSCC(=O)O | O=CCS[CH-]C(=O)O | 1455.0 |
| bromo | O=C(O)CSCBr | O=C(O)[CH-]SCBr | 1455.6 |
| ethynyl | C#CCSCC(=O)O | C#CCS[CH-]C(=O)O | 1467.1 |
| acetoxy | CC(=O)OCSCC(=O)O | CC(=O)OCS[CH-]C(=O)O | 1469.8 |
| H | CSCC(=O)O | CS[CH-]C(=O)O | 1486.6 |

Proton affinity

| substituent | molecule | product | proton affinity (kJ/mol) |
| --- | --- | --- | --- |
| fluoro | CC(=O)NC1CCN(F)CC1 | CC(=O)NC1CC[NH+](F)CC1 | 898.3 |
| dimethylamino | CC(=O)NC1CCN(N(C)C)CC1 | CC(=O)NC1CC[NH+](N(C)C)CC1 | 976.0 |
| aminomethyl | CC(=O)NC1CCN(CN)CC1 | CC(=O)NC1CC[NH+](CN)CC1 | 985.6 |
| phenyl | CC(=O)NC1CCN(c2ccccc2)CC1 | CC(=O)NC1CC[NH+](c2ccccc2)CC1 | 990.1 |
| isopropyl | CC(=O)NC1CCN(C(C)C)CC1 | CC(=O)NC1CC[NH+](C(C)C)CC1 | 1012.7 |